Distorted molecules: calculated forces (eV/Å, ±0.009) and positions (Å); atoms in the order of the SMILES, hydrogens last

# C=CCCC(=C=O)[C@@H]1CO1

Energy above the relaxed shape: 1.165 eV

atom Fx Fy Fz x y z
C1 1.919 6.498 -1.389 2.108 -2.073 0.724
C2 -0.387 -6.322 0.179 1.921 -0.664 0.901
C3 4.396 5.359 -1.701 0.824 -0.154 1.763
C4 -1.911 0.300 -0.674 0.057 0.918 0.971
C5 1.775 -2.088 1.685 -0.876 0.353 -0.160
C6 0.159 4.165 0.077 -0.954 -0.973 -0.354
O7 -0.239 -2.910 -0.349 -1.059 -2.068 -0.636
C8 -0.653 0.477 -0.942 -1.600 1.246 -1.028
C9 0.962 1.273 0.800 -1.890 0.903 -2.429
O10 -0.494 -1.294 -0.767 -0.881 1.957 -2.032
H11 -0.331 -0.290 0.327 2.929 -2.370 0.072
H12 -1.907 -2.314 1.335 1.497 -2.719 1.191
H13 0.681 1.228 -0.581 2.621 -0.046 0.433
H14 -1.092 -0.475 -0.627 1.398 0.382 2.590
H15 -2.729 -3.289 1.680 0.272 -0.865 2.164
H16 -0.336 -0.766 1.044 0.694 1.673 0.426
H17 0.756 0.117 -0.385 -0.662 1.421 1.660
H18 -0.745 0.527 0.542 -2.277 1.900 -0.542
H19 -0.070 0.178 -0.448 -1.441 -0.027 -2.751
H20 0.245 -0.376 0.194 -2.744 1.338 -2.948

# O=C[C@@H]1C(=O)NC(=O)[C@H]1[C@H]1CO1

Energy above the relaxed shape: 0.538 eV

atom Fx Fy Fz x y z
O1 -0.079 -0.078 -0.055 -1.472 -1.369 -2.272
C2 0.060 0.261 0.142 -0.302 -1.483 -2.010
C3 0.465 -0.662 -0.296 0.374 -0.713 -0.895
C4 -8.032 8.400 3.443 1.230 -1.726 -0.031
O5 6.431 -6.731 -2.665 1.961 -2.491 -0.356
N6 0.779 -0.789 -0.464 0.795 -1.387 1.295
C7 0.350 -0.334 -0.382 -0.167 -0.399 1.433
O8 -0.066 0.058 0.106 -0.606 -0.019 2.486
C9 0.184 -0.201 0.116 -0.568 0.052 0.034
C10 0.054 -0.023 -0.019 -0.484 1.538 -0.186
C11 0.015 -0.021 -0.006 -0.429 2.537 0.876
O12 -0.019 0.017 0.005 0.763 2.133 0.178
H13 -0.005 -0.038 -0.039 0.357 -2.159 -2.574
H14 0.009 0.016 -0.016 1.111 -0.050 -1.360
H15 -0.125 0.121 0.157 1.193 -1.868 2.087
H16 -0.007 -0.010 -0.014 -1.597 -0.274 -0.136
H17 -0.009 0.012 -0.016 -0.854 1.852 -1.157
H18 -0.002 0.007 -0.004 -0.756 3.543 0.653
H19 -0.002 -0.005 0.009 -0.483 2.218 1.906